## Tautomers (calculated, gas phase, 298.15 K, ±1.5 to 3 kJ/mol)

tautomer A                      tautomer B                         ΔH (A to B) (kJ/mol)  ΔG (A to B) (kJ/mol)
C=C(C=CSC)c1ccc(N)cc1           CSC=CC(C)=C1C=CC(=N)C=C1           64                    62
C=C(C=Cc1ccc(C)cc1)c1ccc(N)cc1  CC(C=Cc1ccc(C)cc1)=C1C=CC(=N)C=C1  63                    61
C=C(C=Cc1ccc(F)cc1)CC(=O)O      C=C(C=Cc1ccc(F)cc1)C=C(O)O         88                    88
C=C(O)C=CCC#N                   CC(=O)C=CCC#N                      -39                   -42
C=C(O)C=CCC#N                   CC(=O)CC=CC#N                      -41                   -45
C=C(O)C=CCC#N                   CC(O)=CC=CC#N                      -23                   -24
C=C(O)C=CCC#N                   C=C(O)CC=CC#N                      7                     7